**Conformers (calculated, isolated molecules, atoms numbered as in the SMILES, hydrogens last, ±0.1 kcal/mol)**

C=C/C=C\C=C/C(C)(C)C

conformer,shape,relative energy (kcal/mol)
1,C1-C2-C3-C4 180°; C3-C4-C5-C6 180°; C5-C6-C7-C8 -180°,0.00
2,C1-C2-C3-C4 180°; C3-C4-C5-C6 -180°; C5-C6-C7-C8 0°,0.53
3,C1-C2-C3-C4 -40°; C3-C4-C5-C6 172°; C5-C6-C7-C8 -174°,3.05
4,C1-C2-C3-C4 176°; C3-C4-C5-C6 -72°; C5-C6-C7-C8 -6°,3.27
5,C1-C2-C3-C4 -178°; C3-C4-C5-C6 95°; C5-C6-C7-C8 38°,3.58

FC(F)(F)Oc1cccc(CC[C@@H]2CC[C@@H]3CO[C@@H]3C2)c1

conformer,shape,relative energy (kcal/mol)
1,F1-C2-O5-C6 -60°; C2-O5-C6-C7 -90°; C9-C10-C11-C12 114°; C10-C11-C12-C13 -55°; C11-C12-C13-C14 -62°,0.00
2,F1-C2-O5-C6 -178°; C2-O5-C6-C7 95°; C9-C10-C11-C12 -112°; C10-C11-C12-C13 56°; C11-C12-C13-C14 -171°,0.09
3,F1-C2-O5-C6 178°; C2-O5-C6-C7 89°; C9-C10-C11-C12 113°; C10-C11-C12-C13 -59°; C11-C12-C13-C14 -58°,0.25
4,F1-C2-O5-C6 -179°; C2-O5-C6-C7 95°; C9-C10-C11-C12 72°; C10-C11-C12-C13 57°; C11-C12-C13-C14 -170°,0.27
5,F1-C2-O5-C6 -62°; C2-O5-C6-C7 -178°; C9-C10-C11-C12 103°; C10-C11-C12-C13 -60°; C11-C12-C13-C14 -66°,0.46